Computed conformers (isolated molecules, atoms numbered as in the SMILES, hydrogens last, ±0.4 kJ/mol)

**CN(C(=O)Nc1n[nH]c2c1N[C@@H](N)S2)c1nnsn1**

| conformer | shape | relative energy (kJ/mol) |
| --- | --- | --- |
| 1 | C1-N2-C3-O4 1°; N2-C3-N5-C6 -179°; C3-N5-C6-N7 154°; N11-C12-N13-H27 -178°; C1-N2-C15-N16 3°; hydrogen bond N5-H···N19 1.89 Å; hydrogen bond N11-H···O4 2.11 Å | 0.00 |
| 2 | C1-N2-C3-O4 -2°; N2-C3-N5-C6 177°; C3-N5-C6-N7 -158°; N11-C12-N13-H27 60°; C1-N2-C15-N16 0°; hydrogen bond N5-H···N19 1.89 Å; hydrogen bond N11-H···O4 2.09 Å | 1.65 |
| 3 | C1-N2-C3-O4 -2°; N2-C3-N5-C6 179°; C3-N5-C6-N7 -156°; N11-C12-N13-H27 60°; C1-N2-C15-N16 176°; hydrogen bond N5-H···N16 1.88 Å; hydrogen bond N11-H···O4 2.11 Å | 1.74 |
| 4 | C1-N2-C3-O4 -1°; N2-C3-N5-C6 177°; C3-N5-C6-N7 -155°; N11-C12-N13-H27 40°; C1-N2-C15-N16 0°; hydrogen bond N5-H···N19 1.89 Å; hydrogen bond N11-H···O4 2.11 Å | 5.64 |
| 5 | C1-N2-C3-O4 1°; N2-C3-N5-C6 -178°; C3-N5-C6-N7 159°; N11-C12-N13-H27 -70°; C1-N2-C15-N16 1°; hydrogen bond N5-H···N19 1.89 Å; hydrogen bond N11-H···O4 2.08 Å | 18.28 |

**CN(C(=O)O)[C@@H](N)[C@@]1(C#N)O[C@H]1NS(=O)(=O)c1nnnn1C#CCl**

| conformer | shape | relative energy (kJ/mol) |
| --- | --- | --- |
| 1 | C1-N2-C3-O4 -5°; N2-C3-O5-H28 178°; C1-N2-C6-N7 -68°; N2-C6-N7-H30 -61°; N2-C6-C8-C9 58°; hydrogen bond N13-H···N7 1.91 Å | 0.00 |
| 2 | C1-N2-C3-O4 167°; N2-C3-O5-H28 180°; C1-N2-C6-N7 148°; N2-C6-N7-H30 50°; N2-C6-C8-C9 -18°; hydrogen bond N7-H···O4 2.05 Å; hydrogen bond N13-H···N7 1.89 Å | 1.98 |
| 3 | C1-N2-C3-O4 -169°; N2-C3-O5-H28 180°; C1-N2-C6-N7 -53°; N2-C6-N7-H30 100°; N2-C6-C8-C9 -109°; hydrogen bond N13-H···O4 1.77 Å | 4.41 |
| 4 | C1-N2-C3-O4 -6°; N2-C3-O5-H28 177°; C1-N2-C6-N7 -69°; N2-C6-N7-H30 -56°; N2-C6-C8-C9 60°; hydrogen bond N13-H···N7 1.98 Å | 6.87 |

**CN(C(=O)O)[C@@H](N)[C@]1(C#N)O[C@@H]1NS(=O)(=O)c1nnnn1C#CCl**

| conformer | shape | relative energy (kJ/mol) |
| --- | --- | --- |
| 1 | C1-N2-C3-O4 -169°; N2-C3-O5-H28 -179°; C1-N2-C6-N7 -51°; N2-C6-N7-H30 173°; N2-C6-C8-C9 -72°; hydrogen bond N13-H···O4 1.81 Å | 0.00 |
| 2 | C1-N2-C3-O4 171°; N2-C3-O5-H28 -180°; C1-N2-C6-N7 132°; N2-C6-N7-H30 -58°; N2-C6-C8-C9 34°; hydrogen bond N7-H···O4 2.25 Å; hydrogen bond N13-H···N7 1.97 Å | 0.54 |
| 3 | C1-N2-C3-O4 -7°; N2-C3-O5-H28 177°; C1-N2-C6-N7 -70°; N2-C6-N7-H30 -65°; N2-C6-C8-C9 46°; hydrogen bond N13-H···N7 1.93 Å | 5.49 |
| 4 | C1-N2-C3-O4 172°; N2-C3-O5-H28 -180°; C1-N2-C6-N7 131°; N2-C6-N7-H30 62°; N2-C6-C8-C9 34°; hydrogen bond N7-H···O4 2.25 Å; hydrogen bond N13-H···N7 1.99 Å | 13.01 |

**CN(C(=O)O)[C@@H](N)[C@]1(C#N)O[C@H]1NS(=O)(=O)c1nnnn1C#CCl**

| conformer | shape | relative energy (kJ/mol) |
| --- | --- | --- |
| 1 | C1-N2-C3-O4 -178°; N2-C3-O5-H28 -177°; C1-N2-C6-N7 -24°; N2-C6-N7-H30 -164°; N2-C6-C8-C9 -59° | 0.00 |
| 2 | C1-N2-C3-O4 -4°; N2-C3-O5-H28 -178°; C1-N2-C6-N7 121°; N2-C6-N7-H30 -60°; N2-C6-C8-C9 37° | 5.00 |
| 3 | C1-N2-C3-O4 6°; N2-C3-O5-H28 -171°; C1-N2-C6-N7 114°; N2-C6-N7-H30 53°; N2-C6-C8-C9 -162° | 8.47 |
| 4 | C1-N2-C3-O4 2°; N2-C3-O5-H28 -156°; C1-N2-C6-N7 120°; N2-C6-N7-H30 -65°; N2-C6-C8-C9 -138°; hydrogen bond O5-H···N18 1.98 Å | 9.49 |

**CN(C(=O)O)[C@@H]1C[C@@H](NO)CCN[C@H]1C(F)(F)F**

| conformer | shape | relative energy (kJ/mol) |
| --- | --- | --- |
| 1 | C1-N2-C3-O4 175°; N2-C3-O5-H22 -178°; C1-N2-C6-C7 -109°; C7-C8-N9-O10 -76°; C8-N9-O10-H28 130° | 0.00 |
| 2 | C1-N2-C3-O4 -174°; N2-C3-O5-H22 178°; C1-N2-C6-C7 59°; C7-C8-N9-O10 -74°; C8-N9-O10-H28 130° | 0.16 |
| 3 | C1-N2-C3-O4 -174°; N2-C3-O5-H22 178°; C1-N2-C6-C7 59°; C7-C8-N9-O10 -167°; C8-N9-O10-H28 -127° | 3.08 |
| 4 | C1-N2-C3-O4 -176°; N2-C3-O5-H22 179°; C1-N2-C6-C7 57°; C7-C8-N9-O10 176°; C8-N9-O10-H28 126° | 4.08 |
| 5 | C1-N2-C3-O4 3°; N2-C3-O5-H22 -176°; C1-N2-C6-C7 -115°; C7-C8-N9-O10 -75°; C8-N9-O10-H28 128° | 7.13 |

**CN(C(=O)O)[C@@H]1C[C@H](NO)CCN[C@H]1C(F)(F)F**

| conformer | shape | relative energy (kJ/mol) |
| --- | --- | --- |
| 1 | C1-N2-C3-O4 176°; N2-C3-O5-H22 -179°; C1-N2-C6-C7 -110°; C7-C8-N9-O10 56°; C8-N9-O10-H28 125° | 0.00 |
| 2 | C1-N2-C3-O4 178°; N2-C3-O5-H22 -179°; C1-N2-C6-C7 -114°; C7-C8-N9-O10 166°; C8-N9-O10-H28 125° | 2.03 |
| 3 | C1-N2-C3-O4 -3°; N2-C3-O5-H22 -179°; C1-N2-C6-C7 64°; C7-C8-N9-O10 167°; C8-N9-O10-H28 125° | 2.46 |
| 4 | C1-N2-C3-O4 178°; N2-C3-O5-H22 -179°; C1-N2-C6-C7 -114°; C7-C8-N9-O10 -71°; C8-N9-O10-H28 121° | 5.33 |
| 5 | C1-N2-C3-O4 -1°; N2-C3-O5-H22 180°; C1-N2-C6-C7 -113°; C7-C8-N9-O10 76°; C8-N9-O10-H28 -129° | 6.65 |